**Conformers (calculated, gas phase, atoms numbered as in the SMILES, hydrogens last, machine-learned potential, ±0.4 kJ/mol)**

**C#C[C@@H]1CC[C@H](Br)O[C@H]1SC(C)C**

conformer: shape, ΔE (kJ/mol)
- 1: O8-C9-S10-C11 -86°; C9-S10-C11-C12 66°; C2 on C3 equatorial; Br7 on C6 axial; S10 on C9 equatorial, 0.00
- 2: O8-C9-S10-C11 -90°; C9-S10-C11-C12 -71°; C2 on C3 equatorial; Br7 on C6 axial; S10 on C9 equatorial, 1.26
- 3: O8-C9-S10-C11 81°; C9-S10-C11-C12 172°; C2 on C3 equatorial; Br7 on C6 axial; S10 on C9 equatorial, 3.69

**N#C[C@@H](F)Cc1cccs1**

- 1: C2-C3-C5-C6 65°; C3-C5-C6-C7 -90°, 0.00
- 2: C2-C3-C5-C6 175°; C3-C5-C6-C7 84°, 2.20
- 3: C2-C3-C5-C6 67°; C3-C5-C6-C7 88°, 2.75
- 4: C2-C3-C5-C6 -57°; C3-C5-C6-C7 -71°, 4.31

16
N#C[C@@H](F)Cc1cccs1 conformer 1, 0.00 kJ/mol
N -1.7214 -1.8627 1.8517
C -1.6352 -0.7335 1.6232
C -1.4825 0.7001 1.3234
F -1.9280 1.4242 2.4098
C -0.0283 1.0597 1.0386
C 0.4738 0.3959 -0.2033
C 1.0731 -0.8275 -0.3226
C 1.3589 -1.1736 -1.6714
C 0.9644 -0.2082 -2.5520
S 0.2522 1.1230 -1.7473
H -2.1146 0.9488 0.4708
H 0.0184 2.1449 0.9542
H 0.5762 0.7630 1.8946
H 1.2927 -1.4585 0.5256
H 1.8344 -2.0937 -1.9718
H 1.0658 -0.2018 -3.6236

16
N#C[C@@H](F)Cc1cccs1 conformer 2, 2.20 kJ/mol
N -2.6491 3.3701 -1.0586
C -2.0452 2.3857 -1.0179
C -1.2811 1.1317 -0.9082
F -0.5037 0.9926 -2.0381
C -0.3910 1.1373 0.3287
C 0.2958 -0.1762 0.5193
C 1.4513 -0.6168 -0.0634
C 1.7748 -1.9544 0.2933
C 0.8547 -2.5059 1.1376
S -0.3997 -1.4020 1.5054
H -1.9778 0.2937 -0.8801
H 0.3420 1.9353 0.2110
H -1.0110 1.3863 1.1908
H 2.0401 -0.0050 -0.7301
H 2.6477 -2.4809 -0.0591
H 0.8523 -3.4917 1.5696

16
N#C[C@@H](F)Cc1cccs1 conformer 3, 2.75 kJ/mol
N 0.2212 -2.7357 -1.9832
C 0.8702 -2.0423 -1.3252
C 1.6847 -1.1375 -0.4977
F 3.0011 -1.2544 -0.8964
C 1.2507 0.3178 -0.6325
C -0.1094 0.5630 -0.0597
C -0.4153 0.8815 1.2368
C -1.8114 1.0141 1.4600
C -2.5389 0.7945 0.3250
S -1.5357 0.4236 -1.0075
H 1.6181 -1.4595 0.5414
H 1.9852 0.9114 -0.0894
H 1.3036 0.6005 -1.6832
H 0.3370 1.0263 1.9987
H -2.2534 1.2651 2.4113
H -3.6076 0.8317 0.2016

16
N#C[C@@H](F)Cc1cccs1 conformer 4, 4.31 kJ/mol
N -0.8463 0.4709 3.0785
C -0.8138 -0.3797 2.2973
C -0.7231 -1.4863 1.3307
F -1.8791 -1.5130 0.5779
C 0.4852 -1.3512 0.4133
C 0.5106 -0.0631 -0.3468
C -0.3045 0.3273 -1.3750
C -0.0199 1.6412 -1.8333
C 1.0072 2.2226 -1.1450
S 1.6236 1.1798 0.0595
H -0.6743 -2.4237 1.8848
H 1.3818 -1.4578 1.0250
H 0.4550 -2.1982 -0.2725
H -1.0825 -0.3027 -1.7785
H -0.5501 2.1310 -2.6347
H 1.4303 3.2029 -1.2813

**NCOC(=O)CC1CC1**

- 1: H10-N1-C2-O3 -61°; N1-C2-O3-C4 178°; C2-O3-C4-O5 1°; O3-C4-C6-C7 -175°; C4-C6-C7-C8 88°, 0.00
- 2: H10-N1-C2-O3 -61°; N1-C2-O3-C4 180°; C2-O3-C4-O5 1°; O3-C4-C6-C7 67°; C4-C6-C7-C8 78°, 0.33
- 3: H10-N1-C2-O3 -62°; N1-C2-O3-C4 175°; C2-O3-C4-O5 -1°; O3-C4-C6-C7 144°; C4-C6-C7-C8 -157°, 0.38
- 4: H10-N1-C2-O3 61°; N1-C2-O3-C4 179°; C2-O3-C4-O5 1°; O3-C4-C6-C7 103°; C4-C6-C7-C8 -83°, 0.64
- 5: H10-N1-C2-O3 60°; N1-C2-O3-C4 178°; C2-O3-C4-O5 -1°; O3-C4-C6-C7 37°; C4-C6-C7-C8 -158°, 4.05

**CP(C)NCC(=O)O**

- 1: C1-P2-N4-C5 -35°; P2-N4-C5-C6 87°; N4-C5-C6-O7 12°; C5-C6-O8-H18 -177°, 0.00
- 2: C1-P2-N4-C5 57°; P2-N4-C5-C6 165°; N4-C5-C6-O7 -7°; C5-C6-O8-H18 178°, 2.03
- 3: C1-P2-N4-C5 -166°; P2-N4-C5-C6 -174°; N4-C5-C6-O7 15°; C5-C6-O8-H18 -177°, 4.25
- 4: C1-P2-N4-C5 -171°; P2-N4-C5-C6 140°; N4-C5-C6-O7 166°; C5-C6-O8-H18 2°, 5.32
- 5: C1-P2-N4-C5 -167°; P2-N4-C5-C6 -83°; N4-C5-C6-O7 149°; C5-C6-O8-H18 -177°, 7.41

18
CP(C)NCC(=O)O conformer 1, 0.00 kJ/mol
C 0.2667 -1.4852 0.9666
P -1.0126 -0.2215 1.3507
C 0.0672 0.9773 2.2172
N -1.2678 0.6069 -0.1218
C -0.2215 0.8683 -1.0744
C 0.0055 -0.2556 -2.0624
O -0.7191 -1.1994 -2.2267
O 1.1252 -0.0504 -2.7843
H -0.1568 -2.2550 0.3241
H 0.5794 -1.9495 1.9025
H 1.1528 -1.0648 0.4854
H 0.3863 0.5371 3.1621
H 0.9591 1.2414 1.6464
H -0.4995 1.8812 2.4321
H -2.1225 0.3137 -0.5690
H 0.7189 1.0735 -0.5652
H -0.4439 1.7599 -1.6669
H 1.1826 -0.7781 -3.4163

18
CP(C)NCC(=O)O conformer 2, 2.03 kJ/mol
C 0.5096 -2.1239 -0.9039
P 0.3657 -0.4624 -1.6647
C 1.9760 0.2108 -1.0806
N -0.7855 0.2482 -0.6472
C -0.6664 0.3899 0.7798
C -1.6825 1.3755 1.2894
O -2.3970 2.0545 0.6015
O -1.6862 1.4261 2.6331
H -0.4225 -2.6686 -1.0428
H 0.7443 -2.0790 0.1610
H 1.3070 -2.6720 -1.4057
H 2.0401 1.2706 -1.3233
H 2.1404 0.0754 -0.0103
H 2.7756 -0.3056 -1.6128
H -1.3625 0.9627 -1.0618
H -0.8293 -0.5553 1.3022
H 0.3126 0.7612 1.1044
H -2.3394 2.0918 2.8815

18
CP(C)NCC(=O)O conformer 3, 4.25 kJ/mol
C 1.0620 2.0698 1.1924
P 1.1422 0.9156 -0.2204
C 0.0775 1.8564 -1.3898
N 0.1058 -0.2905 0.3846
C 0.0834 -1.5741 -0.2741
C -0.9878 -2.4436 0.3258
O -1.8776 -2.0584 1.0366
O -0.8601 -3.7240 -0.0662
H 1.5414 3.0088 0.9166
H 0.0292 2.2752 1.4804
H 1.5913 1.6442 2.0420
H -0.8611 2.1633 -0.9242
H -0.1427 1.2406 -2.2615
H 0.6082 2.7442 -1.7356
H -0.8181 -0.0147 0.6944
H 1.0445 -2.0774 -0.1736
H -0.1365 -1.5308 -1.3498
H -1.6017 -4.2045 0.3225

18
CP(C)NCC(=O)O conformer 4, 5.32 kJ/mol
C -1.6403 -0.7966 1.5037
P -1.1932 0.3209 0.1304
C -1.7937 -0.7102 -1.2651
N 0.5034 0.0331 0.1216
C 1.3313 0.8908 -0.7178
C 2.6408 1.2766 -0.0384
O 3.5585 1.7693 -0.6309
O 2.6651 1.0443 1.2791
H -1.2822 -0.3859 2.4456
H -1.2245 -1.7967 1.3657
H -2.7259 -0.8775 1.5544
H -2.8841 -0.7076 -1.2750
H -1.4502 -0.2859 -2.2079
H -1.4451 -1.7422 -1.1878
H 0.7614 -0.9431 0.0294
H 1.5770 0.4567 -1.6867
H 0.7945 1.8226 -0.9050
H 1.8071 0.6315 1.4847

**CCOCC(=O)[C@@H]1CC[C@@H](C(F)(F)F)[C@@H](Cl)CC[C@@H]1Br**

- 1: C1-C2-O3-C4 -179°; C2-O3-C4-C5 -177°; O3-C4-C5-O6 -151°; C4-C5-C7-C8 -174°; C9-C10-C11-F12 -69°, 0.00
- 2: C1-C2-O3-C4 -174°; C2-O3-C4-C5 78°; O3-C4-C5-O6 -153°; C4-C5-C7-C8 -174°; C9-C10-C11-F12 61°, 2.85
- 3: C1-C2-O3-C4 179°; C2-O3-C4-C5 -180°; O3-C4-C5-O6 -154°; C4-C5-C7-C8 -171°; C9-C10-C11-F12 61°, 4.56
- 4: C1-C2-O3-C4 -70°; C2-O3-C4-C5 -168°; O3-C4-C5-O6 -152°; C4-C5-C7-C8 -172°; C9-C10-C11-F12 61°, 9.37
- 5: C1-C2-O3-C4 82°; C2-O3-C4-C5 77°; O3-C4-C5-O6 -148°; C4-C5-C7-C8 -174°; C9-C10-C11-F12 60°, 10.79

**CCOCC(=O)[C@@H]1CC[C@@H](C(F)(F)F)[C@H](Cl)CC[C@@H]1Br**

- 1: C1-C2-O3-C4 -179°; C2-O3-C4-C5 -75°; O3-C4-C5-O6 144°; C4-C5-C7-C8 -56°; C9-C10-C11-F12 -41°, 0.00
- 2: C1-C2-O3-C4 180°; C2-O3-C4-C5 180°; O3-C4-C5-O6 -155°; C4-C5-C7-C8 -174°; C9-C10-C11-F12 179°, 5.79
- 3: C1-C2-O3-C4 -72°; C2-O3-C4-C5 -173°; O3-C4-C5-O6 -152°; C4-C5-C7-C8 -175°; C9-C10-C11-F12 -55°, 9.21
- 4: C1-C2-O3-C4 80°; C2-O3-C4-C5 75°; O3-C4-C5-O6 1°; C4-C5-C7-C8 -120°; C9-C10-C11-F12 -174°, 10.74
- 5: C1-C2-O3-C4 -70°; C2-O3-C4-C5 96°; O3-C4-C5-O6 -148°; C4-C5-C7-C8 -177°; C9-C10-C11-F12 58°, 12.53